**Calculated conformers of CC(=O)c1cccc(S(=O)(=O)NCCN)c1 (gas phase, atoms numbered as in the SMILES, hydrogens last, ±0.004 eV)**

{"conformer": "1", "shape": "C1-C2-C4-C5 5°; C7-C8-S9-O10 -23°; C8-S9-N12-C13 65°; S9-N12-C13-C14 179°; N12-C13-C14-N15 59°", "delta_e_ev": 0.000}
{"conformer": "2", "shape": "C1-C2-C4-C5 177°; C7-C8-S9-O10 -18°; C8-S9-N12-C13 52°; S9-N12-C13-C14 80°; N12-C13-C14-N15 -85°; hydrogen bond N15-H···O11 2.09 Å", "delta_e_ev": 0.038}
{"conformer": "3", "shape": "C1-C2-C4-C5 4°; C7-C8-S9-O10 -124°; C8-S9-N12-C13 -89°; S9-N12-C13-C14 -91°; N12-C13-C14-N15 -56°", "delta_e_ev": 0.054}
{"conformer": "4", "shape": "C1-C2-C4-C5 -2°; C7-C8-S9-O10 159°; C8-S9-N12-C13 154°; S9-N12-C13-C14 63°; N12-C13-C14-N15 47°", "delta_e_ev": 0.095}